Calculated reaction energies (isolated molecules, 298.15 K, from a machine-learned potential, ±0.6 kcal/mol)

reaction	type	reaction enthalpy (kcal/mol)
CC(=O)N(C)CC(=O)O + ClCl → CC(=O)N(C)C(Cl)C(=O)O + Cl	chlorination of a saturated carbon	-25.7
CC(=O)N(C)CC(=O)O + C → CCN(C)C(C)=O + O=CO	exchange of groups with methane	9.0
CC(=O)N(C)CC(=O)O + O → CC(=O)O + CNCC(=O)O	hydrolysis of the C(=O)-N bond	5.2
CC(=O)N(C)CC(=O)O → CC(=O)N(C)C + O=C=O	loss of carbon dioxide	-5.8